Conformers (computed, isolated molecules, atoms numbered as in the SMILES, hydrogens last, from a machine-learned potential, ±0.4 kJ/mol):

CC(=O)Nc1nc(C)cs1:

{"conformer": "1", "shape": "C1-C2-N4-C5 -178°; C2-N4-C5-N6 179°", "relative_energy_kj_per_mol": 0.0}
{"conformer": "2", "shape": "C1-C2-N4-C5 0°; C2-N4-C5-N6 0°", "relative_energy_kj_per_mol": 17.1}
{"conformer": "3", "shape": "C1-C2-N4-C5 0°; C2-N4-C5-N6 179°", "relative_energy_kj_per_mol": 18.4}

CC(=O)Nc1nc(CN)cs1:

{"conformer": "1", "shape": "C1-C2-N4-C5 -178°; C2-N4-C5-N6 179°; N6-C7-C8-N9 -59°; C7-C8-N9-H18 56°", "relative_energy_kj_per_mol": 0.0}
{"conformer": "2", "shape": "C1-C2-N4-C5 177°; C2-N4-C5-N6 -179°; N6-C7-C8-N9 -58°; C7-C8-N9-H18 172°", "relative_energy_kj_per_mol": 4.3}
{"conformer": "3", "shape": "C1-C2-N4-C5 178°; C2-N4-C5-N6 -179°; N6-C7-C8-N9 -72°; C7-C8-N9-H18 -65°", "relative_energy_kj_per_mol": 9.7}
{"conformer": "4", "shape": "C1-C2-N4-C5 1°; C2-N4-C5-N6 5°; N6-C7-C8-N9 -59°; C7-C8-N9-H18 -59°", "relative_energy_kj_per_mol": 17.9}
{"conformer": "5", "shape": "C1-C2-N4-C5 -1°; C2-N4-C5-N6 179°; N6-C7-C8-N9 -61°; C7-C8-N9-H18 -58°", "relative_energy_kj_per_mol": 19.1}

CC(=O)Nc1nc(CO)cs1:

{"conformer": "1", "shape": "C1-C2-N4-C5 -178°; C2-N4-C5-N6 180°; N6-C7-C8-O9 52°; C7-C8-O9-H18 -46°", "relative_energy_kj_per_mol": 0.0}
{"conformer": "2", "shape": "C1-C2-N4-C5 -178°; C2-N4-C5-N6 179°; N6-C7-C8-O9 179°; C7-C8-O9-H18 179°", "relative_energy_kj_per_mol": 4.3}
{"conformer": "3", "shape": "C1-C2-N4-C5 -180°; C2-N4-C5-N6 180°; N6-C7-C8-O9 -179°; C7-C8-O9-H18 -177°", "relative_energy_kj_per_mol": 4.3}
{"conformer": "4", "shape": "C1-C2-N4-C5 1°; C2-N4-C5-N6 -6°; N6-C7-C8-O9 -55°; C7-C8-O9-H18 49°", "relative_energy_kj_per_mol": 19.0}

CC(=O)Nc1nc(Cc2ccccc2)cs1:

{"conformer": "1", "shape": "C1-C2-N4-C5 178°; C2-N4-C5-N6 -179°; N6-C7-C8-C9 180°; C7-C8-C9-C10 -91°", "relative_energy_kj_per_mol": 0.0}
{"conformer": "2", "shape": "C1-C2-N4-C5 180°; C2-N4-C5-N6 179°; N6-C7-C8-C9 71°; C7-C8-C9-C10 97°", "relative_energy_kj_per_mol": 3.3}
{"conformer": "3", "shape": "C1-C2-N4-C5 177°; C2-N4-C5-N6 -178°; N6-C7-C8-C9 68°; C7-C8-C9-C10 80°", "relative_energy_kj_per_mol": 3.4}
{"conformer": "4", "shape": "C1-C2-N4-C5 178°; C2-N4-C5-N6 -179°; N6-C7-C8-C9 -77°; C7-C8-C9-C10 65°", "relative_energy_kj_per_mol": 3.8}
{"conformer": "5", "shape": "C1-C2-N4-C5 -178°; C2-N4-C5-N6 180°; N6-C7-C8-C9 -78°; C7-C8-C9-C10 64°", "relative_energy_kj_per_mol": 3.8}

CC(=O)Nc1nc(O)cs1:

{"conformer": "1", "shape": "C1-C2-N4-C5 179°; C2-N4-C5-N6 -180°; N6-C7-O8-H15 0°", "relative_energy_kj_per_mol": 0.0}
{"conformer": "2", "shape": "C1-C2-N4-C5 178°; C2-N4-C5-N6 -180°; N6-C7-O8-H15 -180°", "relative_energy_kj_per_mol": 10.2}
{"conformer": "3", "shape": "C1-C2-N4-C5 -1°; C2-N4-C5-N6 0°; N6-C7-O8-H15 0°", "relative_energy_kj_per_mol": 18.2}
{"conformer": "4", "shape": "C1-C2-N4-C5 1°; C2-N4-C5-N6 179°; N6-C7-O8-H15 1°", "relative_energy_kj_per_mol": 18.3}
{"conformer": "5", "shape": "C1-C2-N4-C5 0°; C2-N4-C5-N6 0°; N6-C7-O8-H15 -179°", "relative_energy_kj_per_mol": 28.1}

CC(=O)Nc1nc(S)cs1:

{"conformer": "1", "shape": "C1-C2-N4-C5 178°; C2-N4-C5-N6 -180°; N6-C7-S8-H15 -1°", "relative_energy_kj_per_mol": 0.0}
{"conformer": "2", "shape": "C1-C2-N4-C5 -178°; C2-N4-C5-N6 179°; N6-C7-S8-H15 180°", "relative_energy_kj_per_mol": 1.2}
{"conformer": "3", "shape": "C1-C2-N4-C5 0°; C2-N4-C5-N6 0°; N6-C7-S8-H15 1°", "relative_energy_kj_per_mol": 19.1}
{"conformer": "4", "shape": "C1-C2-N4-C5 0°; C2-N4-C5-N6 0°; N6-C7-S8-H15 179°", "relative_energy_kj_per_mol": 19.9}
{"conformer": "5", "shape": "C1-C2-N4-C5 0°; C2-N4-C5-N6 179°; N6-C7-S8-H15 -1°", "relative_energy_kj_per_mol": 19.9}